Conformers, computed (gas phase, atoms numbered as in the SMILES, hydrogens last, ±0.1 kcal/mol):

COc1ccccc1/C=C\C(C)=O:

conformer: shape | relative energy (kcal/mol)
1: C1-O2-C3-C4 2°; C7-C8-C9-C10 45°; C9-C10-C11-C12 33° | 0.00
2: C1-O2-C3-C4 1°; C7-C8-C9-C10 50°; C9-C10-C11-C12 27° | 0.03
3: C1-O2-C3-C4 -2°; C7-C8-C9-C10 -38°; C9-C10-C11-C12 -179° | 0.80
4: C1-O2-C3-C4 2°; C7-C8-C9-C10 112°; C9-C10-C11-C12 -8° | 0.97

COc1ccccc1CC(=O)C1CCCCCC1:

1: C1-O2-C3-C4 0°; C7-C8-C9-C10 122°; C8-C9-C10-O11 145°; C9-C10-C12-C13 -63° | 0.00
2: C1-O2-C3-C4 2°; C7-C8-C9-C10 -80°; C8-C9-C10-O11 106°; C9-C10-C12-C13 157° | 0.13
3: C1-O2-C3-C4 2°; C7-C8-C9-C10 -82°; C8-C9-C10-O11 117°; C9-C10-C12-C13 101° | 0.77
4: C1-O2-C3-C4 -4°; C7-C8-C9-C10 110°; C8-C9-C10-O11 -19°; C9-C10-C12-C13 151° | 0.85
5: C1-O2-C3-C4 -5°; C7-C8-C9-C10 119°; C8-C9-C10-O11 -50°; C9-C10-C12-C13 -161° | 0.90